Computed isomers of C18H24N2O (gas phase, 298.15 K, ±1.3 kJ/mol)

| isomer | enthalpy above the lowest of these (kJ/mol) |
| --- | --- |
| C=CN1CCC[C@@H](C(=O)N[C@H]2CCc3ccccc3C2)C1 | 0.1 |
| C=CN1CCC[C@@H](C(=O)N[C@@H]2CCc3ccccc3C2)C1 | 0.0 |